## Fish of single atoms of Br and K, K8Br6, computed

Start (Å):
K 5.40 1.27 0.02
K 2.94 2.48 0.04
Br 0.38 3.82 -0.07
Br -1.73 2.49 0.03
K -3.79 0.58 -0.01
Br -5.97 -1.26 0.01
Br -7.97 -2.78 0.04
K -7.95 0.06 -0.02
K -7.92 2.73 -0.04
Br -6.01 1.19 -0.02
K -1.69 -2.48 0.01
K 0.48 -3.72 -0.00
K 2.97 -2.55 -0.07
Br 5.36 -1.36 0.04

Relaxed: K8Br6
Energy released: 2257 kJ/mol, ±2%

## Fish of single atoms of Zn, Zn15

Start (Å):
Zn (5.82, 0.02, -0.10); Zn (3.96, 0.99, 0.08); Zn (2.11, 1.82, 0.09); Zn (0.28, 2.69, -0.04); Zn (-1.21, 1.89, 0.04); Zn (-2.86, 0.51, -0.02); Zn (-4.28, -0.92, 0.07); Zn (-5.74, -2.09, -0.04); Zn (-5.84, 0.03, -0.07); Zn (-5.80, 2.01, -0.05); Zn (-4.33, 0.94, 0.15); Zn (-1.42, -1.78, -0.02); Zn (0.34, -2.64, 0.02); Zn (2.13, -1.84, 0.14); Zn (3.95, -0.84, -0.06)

Relaxed: Zn15
Energy released: 38.9 eV, ±2%

Heated to 2200 K, 1.5 ps at each temperature: Zn2 and 13 Zn

## House of single atoms of C and F, C7F8

Start (Å):
F -1.36 0.04 -0.05
C -0.20 -0.12 0.02
C 1.04 0.06 0.09
F 2.30 0.03 0.09
F 2.70 0.91 0.03
C 2.61 2.18 -0.08
C 2.71 3.53 -0.04
F 1.88 4.47 0.05
C 1.09 5.31 0.01
C 0.15 6.09 0.04
C -0.71 5.57 0.04
F -1.68 4.60 -0.01
F -2.52 3.69 -0.03
F -2.65 2.58 -0.03
F -2.67 1.28 0.06

Relaxed: 2 C2F2, C3F, F2 and F
Energy released: 6539 kJ/mol, ±2%

Relaxed positions (Å):
F (0.16, 0.58, 0.30); C (1.00, -0.39, 0.34); C (1.79, -1.27, 0.37); F (2.63, -2.24, 0.41); F (4.23, 0.84, 0.15); C (3.39, 1.81, 0.10); C (2.61, 2.70, 0.06); F (1.77, 3.67, 0.01); C (0.37, 6.68, -0.27); C (-0.93, 6.77, -0.32); C (-2.14, 7.21, -0.39); F (-3.30, 6.68, -0.37); F (-3.56, 4.50, -0.16); F (-2.45, 2.00, -0.12); F (-2.89, 0.67, 0.06)

Heated to 2200 K, 1.5 ps at each temperature: C3F2, 2 C2F2 and F2 (fluorine)

## Pair of linked rings of single atoms of Si, Si24

Start (Å):
Si (3.86, 0.08, 0.11); Si (3.15, 1.92, 0.05); Si (1.98, 3.26, 0.10); Si (-0.06, 3.78, 0.03); Si (-1.91, 3.51, 0.02); Si (-3.26, 1.91, 0.08); Si (-3.75, 0.02, 0.01); Si (-3.31, -1.78, 0.00); Si (-2.00, -3.53, 0.02); Si (0.14, -3.75, -0.06); Si (1.89, -3.22, 0.09); Si (3.33, -1.86, 0.09); Si (7.94, -0.08, -0.07); Si (7.21, 0.09, 1.90); Si (5.79, -0.05, 3.24); Si (3.93, 0.03, 3.68); Si (2.05, 0.12, 3.43); Si (0.59, 0.05, 1.82); Si (0.36, -0.02, -0.14); Si (0.57, 0.01, -1.88); Si (1.99, -0.04, -3.45); Si (3.97, 0.01, -3.68); Si (5.81, -0.09, -3.16); Si (7.19, -0.10, -1.96)

Relaxed: Si24
Energy released: 987 kcal/mol, ±2%

Relaxed positions (Å):
Si (4.93, -0.33, -1.43); Si (3.05, 1.04, -1.61); Si (2.98, 2.87, -0.15); Si (0.63, 2.81, -0.38); Si (-0.61, 3.91, 1.20); Si (-1.40, 1.79, 0.91); Si (-2.47, 0.73, -0.98); Si (-1.61, -1.17, 0.19); Si (-1.46, -3.47, -0.11); Si (0.58, -2.48, -0.36); Si (1.61, -2.44, 1.78); Si (3.63, -1.78, 0.70); Si (8.22, 1.32, 0.15); Si (6.17, 0.45, 0.54); Si (4.60, -0.26, 2.21); Si (2.84, 0.75, 0.94); Si (1.21, -0.42, 3.00); Si (-1.07, -0.12, 2.27); Si (0.73, -0.28, 0.64); Si (-0.16, 0.86, -1.41); Si (1.43, 0.13, -3.05); Si (2.28, -1.59, -1.74); Si (4.35, -2.63, -1.38); Si (7.01, 0.59, -1.65)

## Snake of single atoms of S and Zn, Zn6S6

Start (Å):
S (-0.03, -0.13, -0.03); Zn (1.17, 1.85, -0.08); S (3.01, 2.95, -0.16); Zn (4.64, 1.47, -0.08); S (5.81, -0.32, -0.00); Zn (7.05, -2.14, 0.01); S (8.91, -2.95, 0.00); Zn (10.37, -1.26, -0.03); S (11.69, 0.58, -0.06); Zn (12.96, 2.32, -0.02); S (14.90, 2.63, -0.04); Zn (16.34, 1.06, -0.00)

Relaxed: Zn6S6
Energy released: 82 kcal/mol, ±2%

## Wheel of single atoms of Mg and O, Mg13O14

Start (Å):
O (5.97, -0.04, 0.01); Mg (5.53, 1.98, -0.04); O (4.41, 3.88, -0.02); Mg (3.02, 5.26, 0.13); O (0.93, 5.78, 0.04); Mg (-0.99, 5.70, -0.10); O (-3.09, 5.25, -0.07); Mg (-4.51, 3.75, -0.04); O (-5.52, 2.08, 0.09); Mg (-6.07, 0.01, -0.05); O (-5.45, -1.97, 0.10); Mg (-4.57, -3.71, 0.00); O (-3.01, -5.10, -0.09); Mg (-1.08, -5.71, 0.03); O (1.10, -5.79, -0.08); Mg (3.08, -5.37, 0.00); O (4.50, -3.78, 0.05); Mg (5.40, -2.00, 0.02); O (-4.08, -0.06, 0.02); Mg (-1.99, 0.05, -0.04); O (-0.02, -0.04, -0.06); Mg (1.99, -0.02, -0.01); O (3.97, -0.07, 0.03); Mg (0.01, -4.01, 0.03); O (0.06, -1.98, -0.02); Mg (0.01, 2.11, -0.04); O (-0.06, 4.03, 0.02)

Relaxed: Mg13O14
Energy released: 3022 kJ/mol, ±2%

Relaxed positions (Å):
O (5.07, 0.29, -0.53); Mg (3.85, 1.72, -1.02); O (2.74, 3.13, -1.35); Mg (2.21, 4.75, -0.60); O (0.85, 6.06, -0.31); Mg (-0.29, 4.89, 0.82); O (-1.79, 3.89, 0.86); Mg (-1.82, 2.09, 0.60); O (-2.92, 0.62, 0.22); Mg (-4.15, -0.73, -0.21); O (-5.35, -2.14, -0.12); Mg (-4.03, -3.31, -0.61); O (-2.71, -4.70, -0.41); Mg (-1.35, -5.75, 0.13); O (0.11, -4.67, 0.12); Mg (1.24, -3.22, 0.51); O (2.59, -1.99, 0.93); Mg (3.91, -0.78, 0.58); O (-2.63, -1.92, -0.92); Mg (-1.43, -0.47, -0.30); O (-0.07, 0.99, 0.21); Mg (1.22, -0.48, 0.48); O (2.78, 0.75, 0.26); Mg (-1.31, -3.23, -0.52); O (-0.03, -1.86, 0.01); Mg (1.42, 2.28, 0.13); O (1.40, 4.01, 0.95)